Enthalpies of homolysis (computed, gas phase, 298.15 K, ±0.02 eV):

Sc1cccc(Br)n1:

bond: radicals formed, enthalpy of homolysis (eV)
C-H: Sc1cc[c]c(Br)n1 + [H] (hydrogen atom), 4.998
C-H: Sc1[c]ccc(Br)n1 + [H] (hydrogen atom), 4.964
C-H: Sc1c[c]cc(Br)n1 + [H] (hydrogen atom), 4.881
S-H: [S]c1cccc(Br)n1 + [H] (hydrogen atom), 3.747
C-S: [SH] (sulfanyl radical) + Brc1ccc[c]n1, 3.718
C-Br: Sc1ccc[c]n1 + [Br] (bromine atom), 3.375

CC(=O)CN1CCN=N1:

C-H: [CH2]C(=O)CN1CCN=N1 + [H] (hydrogen atom), 4.164
C-H: CC(=O)CN1[CH]CN=N1 + [H] (hydrogen atom), 3.893
C-C: [CH3] (methyl radical) + O=[C]CN1CCN=N1, 3.653
C-H: CC(=O)CN1C[CH]N=N1 + [H] (hydrogen atom), 3.564
C-H: CC(=O)[CH]N1CCN=N1 + [H] (hydrogen atom), 3.435
C-C: C[C]=O (acetyl radical) + [CH2]N1CCN=N1, 3.253
C-N: [CH2]C(C)=O + C1CN=N[N]1, 3.108

O=CC1COC(C2CC2)C1:

C-H: O=CC1COC(C2[CH]C2)C1 + [H] (hydrogen atom), 4.734
C-H: O=CC1COC([C]2CC2)C1 + [H] (hydrogen atom), 4.647
C-H: O=CC1[CH]C(C2CC2)OC1 + [H] (hydrogen atom), 4.260
C-C: O=CC1C[CH]OC1 + [CH]1CC1, 4.139
C-H: O=CC1CO[C](C2CC2)C1 + [H] (hydrogen atom), 4.021
C-H: O=CC1[CH]OC(C2CC2)C1 + [H] (hydrogen atom), 3.999
C-H: O=[C]C1COC(C2CC2)C1 + [H] (hydrogen atom), 3.894
C-H: O=C[C]1COC(C2CC2)C1 + [H] (hydrogen atom), 3.836
C-C: [CH]=O (formyl radical) + [CH]1COC(C2CC2)C1, 3.522

CC(=O)Cc1cncs1:

C-H: CC(=O)Cc1[c]ncs1 + [H] (hydrogen atom), 4.957
C-H: CC(=O)Cc1cn[c]s1 + [H] (hydrogen atom), 4.826
C-C: [CH2]C(C)=O + [c]1cncs1, 4.434
C-H: [CH2]C(=O)Cc1cncs1 + [H] (hydrogen atom), 4.166
C-C: [CH3] (methyl radical) + O=[C]Cc1cncs1, 3.693
C-H: CC(=O)[CH]c1cncs1 + [H] (hydrogen atom), 3.415
C-C: C[C]=O (acetyl radical) + [CH2]c1cncs1, 2.984

C=CCCCCF:

C-F: [CH2]CCCC=C + [F] (fluorine atom), 4.908
C-H: [CH]=CCCCCF + [H] (hydrogen atom), 4.821
C-H: C=[C]CCCCF + [H] (hydrogen atom), 4.661
C-C: [CH]=C (vinyl radical) + [CH2]CCCF, 4.346
C-H: C=CCC[CH]CF + [H] (hydrogen atom), 4.326
C-H: C=CC[CH]CCF + [H] (hydrogen atom), 4.316
C-H: C=CCCC[CH]F + [H] (hydrogen atom), 4.305
C-C: [CH2]CCC=C + [CH2]F, 3.989
C-C: [CH2]CC=C + [CH2]CF, 3.916
C-H: C=C[CH]CCCF + [H] (hydrogen atom), 3.705
C-C: [CH2]C=C (allyl radical) + [CH2]CCF, 3.238

O=[N+]([O-])c1ccc(COCCO)cc1:

C-H: O=[N+]([O-])c1[c]cc(COCCO)cc1 + [H] (hydrogen atom), 5.011
C-H: O=[N+]([O-])c1c[c]c(COCCO)cc1 + [H] (hydrogen atom), 4.922
O-H: [O]CCOCc1ccc([N+](=O)[O-])cc1 + [H] (hydrogen atom), 4.606
C-C: O=[N+]([O-])c1cc[c]cc1 + [CH2]OCCO, 4.338
C-H: O=[N+]([O-])c1ccc(CO[CH]CO)cc1 + [H] (hydrogen atom), 4.192
C-H: O=[N+]([O-])c1ccc(COC[CH]O)cc1 + [H] (hydrogen atom), 4.164
C-O: [CH2]COCc1ccc([N+](=O)[O-])cc1 + [OH] (hydroxyl radical), 4.160
C-O: [O]Cc1ccc([N+](=O)[O-])cc1 + [CH2]CO, 3.801
C-C: [CH2]OCc1ccc([N+](=O)[O-])cc1 + [CH2]O, 3.714
C-H: O=[N+]([O-])c1ccc([CH]OCCO)cc1 + [H] (hydrogen atom), 3.543
C-N: O=[N+][O-] + OCCOCc1cc[c]cc1, 3.190
C-O: [CH2]c1ccc([N+](=O)[O-])cc1 + [O]CCO, 3.151

COC(CBr)=NCC(=O)O:

O-H: COC(CBr)=NCC([O])=O + [H] (hydrogen atom), 4.784
C-O: COC(CBr)=NC[C]=O + [OH] (hydroxyl radical), 4.731
C-H: [CH2]OC(CBr)=NCC(=O)O + [H] (hydrogen atom), 4.345
C-O: C[O] (methoxy radical) + O=C(O)CN=[C]CBr, 4.298
C-H: COC([CH]Br)=NCC(=O)O + [H] (hydrogen atom), 4.136
C-C: CO[C]=NCC(=O)O + [CH2]Br, 4.040
C-H: COC(CBr)=N[CH]C(=O)O + [H] (hydrogen atom), 3.640
C-C: [CH2]N=C(CBr)OC + O=[C]O, 3.483
C-N: COC(=[N])CBr + [CH2]C(=O)O, 3.336
C-O: [CH3] (methyl radical) + [O]C(CBr)=NCC(=O)O, 3.233
C-Br: [CH2]C(=NCC(=O)O)OC + [Br] (bromine atom), 2.656

CC1(F)C(S(N)(=O)=O)C1(NC(=O)c1cnns1)C(F)(F)F:

C-F: CC1(F)C(S(N)(=O)=O)C1(NC(=O)c1cnns1)[C](F)F + [F] (fluorine atom), 5.431
C-H: CC1(F)C(S(N)(=O)=O)C1(NC(=O)c1[c]nns1)C(F)(F)F + [H] (hydrogen atom), 4.997
C-F: C[C]1C(S(N)(=O)=O)C1(NC(=O)c1cnns1)C(F)(F)F + [F] (fluorine atom), 4.962
N-H: CC1(F)C(S([NH])(=O)=O)C1(NC(=O)c1cnns1)C(F)(F)F + [H] (hydrogen atom), 4.799
C-H: CC1(F)[C](S(N)(=O)=O)C1(NC(=O)c1cnns1)C(F)(F)F + [H] (hydrogen atom), 4.722
N-H: CC1(F)C(S(N)(=O)=O)C1([N]C(=O)c1cnns1)C(F)(F)F + [H] (hydrogen atom), 4.712
C-C: CC1(F)C(S(N)(=O)=O)C1(N[C]=O)C(F)(F)F + [c]1cnns1, 4.625
C-N: CC1(F)[C](C(F)(F)F)C1S(N)(=O)=O + [NH]C(=O)c1cnns1, 4.547
C-C: [CH3] (methyl radical) + NS(=O)(=O)C1[C](F)C1(NC(=O)c1cnns1)C(F)(F)F, 4.476
C-H: [CH2]C1(F)C(S(N)(=O)=O)C1(NC(=O)c1cnns1)C(F)(F)F + [H] (hydrogen atom), 4.379
C-N: CC1(F)C(S(N)(=O)=O)C1([NH])C(F)(F)F + O=[C]c1cnns1, 4.126
C-C: CC1(F)[C](NC(=O)c2cnns2)C1S(N)(=O)=O + F[C](F)F, 4.120
C-S: CC1(F)[CH]C1(NC(=O)c1cnns1)C(F)(F)F + N[S](=O)=O, 3.585
N-S: CC1(F)C([S](=O)=O)C1(NC(=O)c1cnns1)C(F)(F)F + [NH2] (amino radical), 3.581